## Geometry and vibrations (computed, isolated molecules, Å, at the energy minimum)

### NS(=O)(=O)[C@H]1CC[C@H]2NC[C@H](C(=O)[N+](=O)[O-])[C@@H]2CCN1, C10H18N4O5S

38
NS(=O)(=O)[C@H]1CC[C@H]2NC[C@H](C(=O)[N+](=O)[O-])[C@@H]2CCN1
H 0.460 -1.416 0.908
H 1.863 -1.132 -1.762
H 1.130 1.112 -0.533
H -0.216 0.128 -2.024
H 2.205 -0.663 2.703
H -1.474 1.210 -0.713
H -0.292 2.078 1.268
O 2.000 3.595 0.621
H 3.047 1.400 0.621
C -0.282 1.001 1.079
C 2.027 1.961 2.359
S -2.901 -0.958 -2.382
O 1.677 4.296 2.657
C -1.525 0.697 0.247
C 2.298 0.969 1.283
C 2.786 -0.382 1.823
H -4.880 -0.659 -1.423
N -1.754 -0.741 0.072
O 1.894 1.807 3.523
O -2.989 0.462 -2.540
H -1.620 -2.422 -1.118
H -2.644 -1.028 0.450
H -0.375 0.500 2.048
O -2.773 -1.830 -3.510
H -4.661 -2.239 -1.935
H 3.838 -0.377 2.097
N 1.891 3.438 1.830
H -2.389 1.117 0.763
C 1.042 0.602 0.428
N -4.231 -1.426 -1.517
C 0.998 -1.447 -1.169
C -0.250 -0.954 -1.896
H 1.010 -2.538 -1.153
N 2.517 -1.325 0.749
H -0.260 -1.380 -2.899
H 3.198 -1.179 0.010
C -1.557 -1.336 -1.217
C 1.191 -0.942 0.253

Frequencies (harmonic, cm-1): 27, 37, 45, 62, 73, 90, 116, 155, 170, 204, 212, 222, 242, 255, 282, 290, 308, 325, 336, 363, 389, 412, 439, 443, 466, 495, 515, 536, 549, 596, 600, 639, 663, 671, 744, 760, 783, 800, 838, 847, 867, 882, 884, 902, 927, 969, 988, 1013, 1021, 1042, 1077, 1085, 1088, 1103, 1122, 1129, 1151, 1155, 1176, 1185, 1198, 1232, 1251, 1271, 1285, 1300, 1316, 1319, 1332, 1347, 1353, 1359, 1370, 1385, 1388, 1393, 1405, 1412, 1418, 1422, 1475, 1478, 1488, 1492, 1509, 1514, 1519, 1592, 1623, 1888, 3013, 3015, 3047, 3050, 3054, 3061, 3063, 3068, 3070, 3083, 3089, 3099, 3112, 3127, 3478, 3529, 3581, 3640
Zero-point energy: 8.448 eV
Entropy at 298.15 K (vibrations below 60 cm^-1 counted as 60): 589.9 J/(mol K)
Rotational constants (GHz): 0.634, 0.161, 0.144

### NS(=O)(=O)[C@H]1CC[C@H]2NCC[C@H]2O1, C7H14N2O3S

27
NS(=O)(=O)[C@H]1CC[C@H]2NCC[C@H]2O1
O -0.649 0.512 0.132
C 1.687 0.530 -0.525
H 0.922 -1.179 1.453
H 2.017 0.534 0.515
C 0.333 1.210 -0.596
N -1.110 3.401 0.179
H -1.486 3.610 -0.734
H -1.711 2.813 0.739
H -0.823 -2.073 2.519
C -0.912 -0.788 -0.413
H 0.018 1.356 -1.637
H -0.927 -3.385 1.354
S 0.424 2.853 0.125
C 0.375 -1.619 -0.439
C 1.553 -0.892 -1.065
H 2.467 -1.457 -0.888
O 0.861 2.708 1.472
C -1.776 -1.523 0.598
H 0.169 -2.534 -1.004
O 1.124 3.664 -0.816
C -0.757 -2.314 1.462
H -2.361 -0.810 1.176
N 0.588 -1.997 0.956
H 2.414 1.098 -1.104
H 1.400 -0.850 -2.146
H -2.466 -2.193 0.088
H -1.375 -0.674 -1.399

Frequencies (harmonic, cm-1): 54, 56, 109, 129, 179, 203, 252, 254, 298, 327, 351, 403, 437, 447, 517, 523, 564, 602, 646, 712, 750, 791, 812, 857, 865, 884, 906, 920, 947, 949, 982, 1017, 1062, 1068, 1080, 1091, 1118, 1150, 1161, 1200, 1207, 1221, 1251, 1272, 1289, 1308, 1317, 1332, 1341, 1367, 1370, 1385, 1396, 1400, 1428, 1480, 1485, 1492, 1506, 1518, 1594, 2995, 3016, 3025, 3044, 3058, 3063, 3074, 3101, 3116, 3118, 3133, 3510, 3535, 3652
Zero-point energy: 6.204 eV
Entropy at 298.15 K (vibrations below 60 cm^-1 counted as 60): 453.2 J/(mol K)
Rotational constants (GHz): 1.477, 0.482, 0.430

### NS(=O)(=O)[C@H]1CC[C@H]2NCC[C@@H]2O1, C7H14N2O3S

27
NS(=O)(=O)[C@H]1CC[C@H]2NCC[C@@H]2O1
O 1.380 -3.297 -1.386
C 1.062 0.869 -1.273
H -1.140 -2.997 0.793
H -2.641 2.644 0.375
N -0.687 2.515 -0.428
H -1.228 -0.058 -0.303
H -0.880 1.280 2.396
S 0.327 -2.521 -0.815
C 1.112 -1.241 0.203
C -1.622 2.504 0.728
H 0.388 0.479 -2.039
C -0.600 0.369 0.486
H 1.716 1.608 -1.735
C 0.262 1.451 -0.135
N -0.453 -3.492 0.241
O -0.675 -1.908 -1.627
H 2.420 -0.833 -1.439
H -1.385 3.336 1.389
O 0.173 -0.670 1.086
H 2.668 0.180 -0.027
H 0.180 -4.045 0.801
H -1.199 2.264 -1.266
C -1.442 1.150 1.471
C 1.903 -0.261 -0.669
H 0.950 1.815 0.639
H -2.389 0.670 1.709
H 1.802 -1.812 0.825

Frequencies (harmonic, cm-1): 57, 76, 104, 124, 196, 203, 240, 275, 301, 321, 366, 400, 442, 453, 513, 524, 535, 581, 604, 676, 699, 779, 807, 814, 864, 885, 897, 932, 947, 969, 1000, 1034, 1079, 1083, 1090, 1130, 1148, 1156, 1172, 1191, 1206, 1242, 1255, 1282, 1291, 1300, 1319, 1347, 1354, 1362, 1382, 1388, 1404, 1420, 1425, 1472, 1491, 1503, 1507, 1524, 1596, 2992, 3040, 3047, 3052, 3062, 3071, 3083, 3103, 3109, 3110, 3129, 3506, 3533, 3648
Zero-point energy: 6.213 eV
Entropy at 298.15 K (vibrations below 60 cm^-1 counted as 60): 451.4 J/(mol K)
Rotational constants (GHz): 1.516, 0.495, 0.444

### NS(=O)(=O)[C@H]1CC[C@@H]2NCC[C@H]2O1, C7H14N2O3S

27
NS(=O)(=O)[C@H]1CC[C@@H]2NCC[C@H]2O1
O -3.416 -0.830 -2.041
C -0.135 -1.610 1.108
N 1.778 -0.236 2.058
O -0.235 0.656 -0.749
H 3.515 0.738 1.253
C 0.433 0.717 0.499
H -0.280 1.028 1.273
H 0.223 -2.611 1.350
H 2.155 1.538 -0.450
H -2.083 0.183 0.045
C 1.657 1.610 0.516
H -2.993 1.748 -2.150
O -1.190 -0.881 -3.162
C 2.520 0.976 1.636
H 2.640 1.645 2.486
H 1.621 -0.982 0.062
H 1.422 2.654 0.706
N -2.303 1.261 -2.704
H 2.404 -0.964 2.369
H -0.334 -2.084 -0.994
H -0.755 -1.268 1.939
C -1.329 -0.234 -0.634
H -1.423 1.753 -2.771
H -1.843 -2.238 -0.094
C 0.997 -0.631 0.900
S -2.111 -0.293 -2.251
C -0.936 -1.643 -0.199

Frequencies (harmonic, cm-1): 55, 63, 94, 125, 180, 221, 254, 259, 285, 330, 366, 393, 444, 458, 514, 524, 542, 561, 601, 619, 675, 804, 836, 842, 866, 887, 905, 939, 953, 979, 1011, 1053, 1089, 1102, 1112, 1127, 1149, 1160, 1177, 1183, 1206, 1237, 1245, 1255, 1280, 1293, 1306, 1338, 1344, 1357, 1387, 1390, 1412, 1426, 1428, 1455, 1491, 1504, 1506, 1537, 1595, 2935, 2993, 3002, 3023, 3042, 3062, 3076, 3091, 3094, 3119, 3133, 3535, 3554, 3651
Zero-point energy: 6.201 eV
Entropy at 298.15 K (vibrations below 60 cm^-1 counted as 60): 455.0 J/(mol K)
Rotational constants (GHz): 1.700, 0.425, 0.374

### NS(=O)(=O)[C@H]1CC[C@@H]2NCC[C@@H]2O1, C7H14N2O3S

27
NS(=O)(=O)[C@H]1CC[C@@H]2NCC[C@@H]2O1
H -1.784 0.035 3.106
H 2.049 -1.129 -0.381
H -0.169 0.284 3.755
H -1.152 1.690 -3.456
H -0.368 2.455 -2.174
C 0.771 -0.529 1.214
C -0.554 -0.356 -1.336
H 0.951 1.428 0.237
H 0.374 -2.240 -1.761
C 0.194 0.782 0.680
H 1.653 -0.275 1.810
O -0.849 0.532 -0.291
C -0.502 1.377 1.895
N -0.282 1.833 -2.965
O 1.725 0.804 -1.995
S 0.481 0.437 -2.594
C 0.034 -1.687 -0.886
N -0.250 -1.036 2.134
C 1.162 -1.509 0.125
H -1.013 -1.405 1.580
H 1.415 -2.469 0.572
H -1.496 -0.522 -1.861
O 0.422 -0.388 -3.756
H -0.784 -2.262 -0.447
H 0.136 2.122 2.368
H -1.426 1.865 1.593
C -0.739 0.163 2.834

Frequencies (harmonic, cm-1): 58, 67, 109, 123, 183, 199, 225, 272, 311, 328, 354, 392, 447, 454, 516, 533, 582, 600, 670, 704, 739, 776, 789, 842, 854, 874, 901, 906, 925, 955, 989, 1021, 1048, 1057, 1082, 1088, 1119, 1136, 1166, 1194, 1206, 1230, 1268, 1275, 1289, 1318, 1324, 1339, 1356, 1373, 1374, 1384, 1396, 1406, 1417, 1474, 1486, 1492, 1502, 1518, 1596, 3028, 3043, 3056, 3067, 3070, 3075, 3090, 3101, 3112, 3119, 3131, 3512, 3534, 3650
Zero-point energy: 6.212 eV
Entropy at 298.15 K (vibrations below 60 cm^-1 counted as 60): 451.7 J/(mol K)
Rotational constants (GHz): 1.574, 0.513, 0.455

### NS(=O)(=O)[C@H]1CC[C@@H]2OCC[C@H]2C1, C8H15NO3S

28
NS(=O)(=O)[C@H]1CC[C@@H]2OCC[C@H]2C1
H -0.236 1.277 3.146
H 2.089 -1.965 -0.507
C -1.032 -0.475 -0.851
C 0.506 1.071 2.378
H -1.610 2.073 -2.961
C 1.334 -0.403 0.775
H -1.660 -1.240 -0.382
H 1.480 -0.231 3.854
H -0.515 -0.702 1.750
C -0.826 0.675 0.140
O -3.205 0.671 -1.700
C 0.276 -1.114 -1.326
H 0.823 2.021 1.944
H -0.299 1.495 -0.356
N -1.133 1.183 -2.973
O 2.061 -0.705 1.950
H 0.052 -1.946 -1.990
C 0.013 0.137 1.283
H -0.881 0.894 -3.907
S -2.042 0.026 -2.227
O -2.148 -1.083 -3.122
H 1.846 0.398 0.217
H 2.575 0.939 3.104
H 0.834 -0.373 -1.905
C 1.136 -1.581 -0.145
C 1.716 0.291 2.929
H -1.791 1.050 0.479
H 0.638 -2.384 0.402

Frequencies (harmonic, cm-1): 58, 70, 90, 142, 179, 211, 226, 251, 284, 308, 345, 388, 433, 445, 470, 510, 533, 553, 616, 662, 681, 784, 820, 835, 873, 888, 925, 948, 954, 985, 1010, 1020, 1074, 1089, 1101, 1113, 1133, 1148, 1160, 1177, 1188, 1211, 1236, 1255, 1269, 1286, 1300, 1313, 1327, 1347, 1357, 1373, 1381, 1392, 1402, 1416, 1430, 1498, 1502, 1504, 1511, 1535, 1594, 2929, 3013, 3033, 3040, 3045, 3047, 3049, 3057, 3094, 3103, 3109, 3116, 3122, 3537, 3649
Zero-point energy: 6.513 eV
Entropy at 298.15 K (vibrations below 60 cm^-1 counted as 60): 457.4 J/(mol K)
Rotational constants (GHz): 1.742, 0.395, 0.354